Enthalpies of homolysis (computed, isolated molecules, 298.15 K, machine-learned potential, ±2 kJ/mol)

CC(=O)NCNC(=O)C(N)[N+](=O)[O-]:

{"bond": "C-C", "radicals_formed": "[CH3] + NC(C(=O)NCN[C]=O)[N+](=O)[O-]", "enthalpy_of_homolysis_kj_per_mol": 377.2}
{"bond": "C-N", "radicals_formed": "C[C]=O + [NH]CNC(=O)C(N)[N+](=O)[O-]", "enthalpy_of_homolysis_kj_per_mol": 414.9}
{"bond": "C-N", "radicals_formed": "CC([NH])=O + [CH2]NC(=O)C(N)[N+](=O)[O-]", "enthalpy_of_homolysis_kj_per_mol": 386.6}
{"bond": "C-N", "radicals_formed": "[CH2]NC(C)=O + [NH]C(=O)C(N)[N+](=O)[O-]", "enthalpy_of_homolysis_kj_per_mol": 401.6}
{"bond": "C-N", "radicals_formed": "CC(=O)NC[NH] + NC([C]=O)[N+](=O)[O-]", "enthalpy_of_homolysis_kj_per_mol": 432.4}
{"bond": "C-C", "radicals_formed": "CC(=O)NCN[C]=O + N[CH][N+](=O)[O-]", "enthalpy_of_homolysis_kj_per_mol": 297.7}
{"bond": "C-N", "radicals_formed": "CC(=O)NCNC(=O)[CH][N+](=O)[O-] + [NH2]", "enthalpy_of_homolysis_kj_per_mol": 365.7}
{"bond": "C-H", "radicals_formed": "[CH2]C(=O)NCNC(=O)C(N)[N+](=O)[O-] + [H]", "enthalpy_of_homolysis_kj_per_mol": 411.6}
{"bond": "N-H", "radicals_formed": "CC(=O)[N]CNC(=O)C(N)[N+](=O)[O-] + [H]", "enthalpy_of_homolysis_kj_per_mol": 455.3}
{"bond": "C-H", "radicals_formed": "CC(=O)N[CH]NC(=O)C(N)[N+](=O)[O-] + [H]", "enthalpy_of_homolysis_kj_per_mol": 398.5}
{"bond": "N-H", "radicals_formed": "CC(=O)NC[N]C(=O)C(N)[N+](=O)[O-] + [H]", "enthalpy_of_homolysis_kj_per_mol": 461.7}
{"bond": "C-H", "radicals_formed": "CC(=O)NCNC(=O)[C](N)[N+](=O)[O-] + [H]", "enthalpy_of_homolysis_kj_per_mol": 361.9}
{"bond": "N-H", "radicals_formed": "CC(=O)NCNC(=O)C([NH])[N+](=O)[O-] + [H]", "enthalpy_of_homolysis_kj_per_mol": 435.3}
{"bond": "C-N", "radicals_formed": "CC(=O)NCNC(=O)[CH]N + O=[N+][O-]", "enthalpy_of_homolysis_kj_per_mol": 197.4}

O=C(C=COC(F)(F)F)Cc1ccncc1:

{"bond": "C-C", "radicals_formed": "O=[C]Cc1ccncc1 + [CH]=COC(F)(F)F", "enthalpy_of_homolysis_kj_per_mol": 417.8}
{"bond": "C-O", "radicals_formed": "[CH]=CC(=O)Cc1ccncc1 + [O]C(F)(F)F", "enthalpy_of_homolysis_kj_per_mol": 456.8}
{"bond": "C-O", "radicals_formed": "[O]C=CC(=O)Cc1ccncc1 + F[C](F)F", "enthalpy_of_homolysis_kj_per_mol": 333.8}
{"bond": "C-F", "radicals_formed": "O=C(C=CO[C](F)F)Cc1ccncc1 + [F]", "enthalpy_of_homolysis_kj_per_mol": 534.7}
{"bond": "C-C", "radicals_formed": "O=[C]C=COC(F)(F)F + [CH2]c1ccncc1", "enthalpy_of_homolysis_kj_per_mol": 300.5}
{"bond": "C-C", "radicals_formed": "[CH2]C(=O)C=COC(F)(F)F + [c]1ccncc1", "enthalpy_of_homolysis_kj_per_mol": 400.7}
{"bond": "C-H", "radicals_formed": "O=C([C]=COC(F)(F)F)Cc1ccncc1 + [H]", "enthalpy_of_homolysis_kj_per_mol": 476.6}
{"bond": "C-H", "radicals_formed": "O=C(C=[C]OC(F)(F)F)Cc1ccncc1 + [H]", "enthalpy_of_homolysis_kj_per_mol": 467.8}
{"bond": "C-H", "radicals_formed": "O=C([CH]c1ccncc1)C=COC(F)(F)F + [H]", "enthalpy_of_homolysis_kj_per_mol": 354.4}
{"bond": "C-H", "radicals_formed": "O=C(C=COC(F)(F)F)Cc1[c]cncc1 + [H]", "enthalpy_of_homolysis_kj_per_mol": 473.6}
{"bond": "C-H", "radicals_formed": "O=C(C=COC(F)(F)F)Cc1c[c]ncc1 + [H]", "enthalpy_of_homolysis_kj_per_mol": 449.1}